Computed bond lengths and angles of C[C@@H]1[C@@H](CN)C[C@@](OC(F)(F)F)(C(F)F)[C@H]1Cl (gas phase, atoms numbered as in the SMILES, hydrogens last):

bond: length (Å)
C1-C2: 1.515
C2-C3: 1.532
C3-C4: 1.522
C4-N5: 1.461
C3-C6: 1.535
C6-C7: 1.545
C7-O8: 1.445
O8-C9: 1.336
C9-F10: 1.341
C9-F11: 1.321
C9-F12: 1.336
C7-C13: 1.525
C13-F14: 1.355
C13-F15: 1.354
C7-C16: 1.540
C16-Cl17: 1.783
C16-C2: 1.520
C1-H18: 1.092
C1-H19: 1.089
C1-H20: 1.089
C2-H21: 1.091
C3-H22: 1.095
C4-H23: 1.090
C4-H24: 1.097
N5-H25: 1.011
N5-H26: 1.010
C6-H27: 1.089
C6-H28: 1.084
C13-H29: 1.086
C16-H30: 1.089

angle: value (degrees)
C1-C2-C3: 114.7
C1-C2-C16: 113.4
C3-C2-C16: 100.6
C2-C3-C4: 114.8
C2-C3-C6: 104.0
C4-C3-C6: 113.9
C3-C4-N5: 111.8
C3-C6-C7: 106.2
C6-C7-O8: 118.3
C6-C7-C13: 110.5
C6-C7-C16: 104.1
O8-C7-C13: 100.8
O8-C7-C16: 109.7
C13-C7-C16: 113.9